Calculated acidities of O=CCC=CC(=O)Cc1ccccc1 (isolated molecules, 298.15 K, ±2 kJ/mol)

{"ion_formed": "O=C[CH-]C=CC(=O)Cc1ccccc1", "atom": "C", "deprotonation_enthalpy_kj_per_mol": 1378}
{"ion_formed": "O=CCC=CC(=O)[CH-]c1ccccc1", "atom": "C", "deprotonation_enthalpy_kj_per_mol": 1455}